## Tautomers (calculated, isolated molecules, 298.15 K, from a machine-learned potential, ±0.4 kcal/mol)

tautomer A,tautomer B,ΔH (A to B) (kcal/mol),ΔG (A to B) (kcal/mol)
N#CCNC=C(O)O,N#CCNCC(=O)O,-21.4,-21.4
CS(=O)(=O)OC1=CCC(=O)C=C1,CS(=O)(=O)Oc1ccc(O)cc1,-18.4,-17.8
O=NCc1csnn1,ON=Cc1csnn1,-18.6,-17.7